Conformers (calculated, gas phase, atoms numbered as in the SMILES, hydrogens last, machine-learned potential, ±0.1 kcal/mol)

C#C[C@H]1CC[C@H]2CCC[C@H]21:

| conformer | shape | relative energy (kcal/mol) |
| --- | --- | --- |
| 1 | differs in other angles | 0.00 |
| 2 | differs in other angles | 0.67 |

C#C[C@H]1CC[C@H]2CCC[C@@]2(Oc2cccc3n[nH]nc23)CC1:

| conformer | shape | relative energy (kcal/mol) |
| --- | --- | --- |
| 1 | C9-C10-O11-C12 -172°; C10-O11-C12-C13 1° | 0.00 |
| 2 | C9-C10-O11-C12 78°; C10-O11-C12-C13 -32° | 1.28 |
| 3 | C9-C10-O11-C12 72°; C10-O11-C12-C13 -87° | 1.61 |
| 4 | C9-C10-O11-C12 -166°; C10-O11-C12-C13 -85° | 1.65 |
| 5 | C9-C10-O11-C12 -80°; C10-O11-C12-C13 -103° | 2.42 |

C#C[C@H]1CC[C@@H]2CCC[C@]2(Oc2cccc3n[nH]nc23)CC1:

| conformer | shape | relative energy (kcal/mol) |
| --- | --- | --- |
| 1 | C9-C10-O11-C12 -64°; C10-O11-C12-C13 83° | 0.00 |
| 2 | C9-C10-O11-C12 -59°; C10-O11-C12-C13 89° | 0.00 |
| 3 | C9-C10-O11-C12 178°; C10-O11-C12-C13 -94° | 0.94 |
| 4 | C9-C10-O11-C12 50°; C10-O11-C12-C13 96° | 0.99 |
| 5 | C9-C10-O11-C12 -96°; C10-O11-C12-C13 -134° | 1.01 |

C#C[C@H]1CC[C@@H]2CCC[C@@]2(Oc2cccc3n[nH]nc23)CC1:

| conformer | shape | relative energy (kcal/mol) |
| --- | --- | --- |
| 1 | C9-C10-O11-C12 67°; C10-O11-C12-C13 2° | 0.00 |
| 2 | C9-C10-O11-C12 66°; C10-O11-C12-C13 4° | 0.00 |
| 3 | C9-C10-O11-C12 67°; C10-O11-C12-C13 1° | 0.06 |
| 4 | C9-C10-O11-C12 64°; C10-O11-C12-C13 5° | 1.35 |
| 5 | C9-C10-O11-C12 66°; C10-O11-C12-C13 -84° | 1.59 |

C#C[C@H]1CC[C@H]2CCCC[C@H]21:

| conformer | shape | relative energy (kcal/mol) |
| --- | --- | --- |
| 1 | C5 on C6 axial; C3 on C11 equatorial | 0.00 |
| 2 | differs in other angles | 3.18 |
| 3 | differs in other angles | 3.75 |

C#C[C@H]1CC[C@@H]2CCCC[C@H]21:

| conformer | shape | relative energy (kcal/mol) |
| --- | --- | --- |
| 1 | C5 on C6 equatorial; C3 on C11 equatorial | 0.00 |
| 2 | differs in other angles | 5.96 |